# Molecules in contact, calculated (isolated molecules, best geometry found, against the relaxed molecules far apart, ±0.4 kJ/mol)

{"pair": "N#CCC(=O)Br with trimethylamine, CN(C)C", "energy_gained_on_contact_kj_per_mol": 36}